## Heats of reaction (calculated, isolated molecules, 298.15 K, from a machine-learned potential, ±0.03 eV)

| reaction | type | ΔH (eV) |
| --- | --- | --- |
| NCCCCCOS(=O)(=O)O + ClCl (chlorine) -> NCCCC(Cl)COS(=O)(=O)O + Cl (hydrogen chloride) | chlorination of a saturated carbon | -1.084 |
| NCCCCCOS(=O)(=O)O + C (methane) -> CCCCOS(=O)(=O)O + CCN (ethylamine) | exchange of groups with methane | 0.358 |
| NCCCCCOS(=O)(=O)O + O (water) -> NCCCCCO + O=S(=O)(O)O | hydrolysis of the sulfonate or sulfate | 0.454 |
| NCCCCCOS(=O)(=O)O + C (methane) -> CCCCCOS(=O)(=O)O + CN (methylamine) | exchange of groups with methane | 0.434 |
| FC(F)(F)c1cc(Cc2ccccc2)[nH]n1 + C (methane) -> Cc1cc(C(F)(F)F)n[nH]1 + Cc1ccccc1 (toluene) | exchange of groups with methane | 0.125 |
| FC(F)(F)c1cc(Cc2ccccc2)[nH]n1 + C (methane) -> Cc1cc(Cc2ccccc2)[nH]n1 + FC(F)F (fluoroform) | exchange of groups with methane | 0.135 |
| FC(F)(F)c1cc(Cc2ccccc2)[nH]n1 + ClCl (chlorine) -> FC(F)(F)c1n[nH]c(Cc2ccccc2)c1Cl + Cl (hydrogen chloride) | chlorination of the aromatic ring | -1.098 |
| FC(F)(F)c1cc(Cc2ccccc2)[nH]n1 + ClCl (chlorine) -> FC(F)(F)c1cc(C(Cl)c2ccccc2)[nH]n1 + Cl (hydrogen chloride) | chlorination of a saturated carbon | -1.180 |
| CS(=O)(=O)C(Br)CO + C (methane) -> CCO (ethanol) + CS(=O)(=O)CBr | exchange of groups with methane | 0.292 |
| CS(=O)(=O)C(Br)CO -> C=C(Br)S(C)(=O)=O + O (water) | loss of water | 0.548 |
| CS(=O)(=O)C(Br)CO + N (ammonia) -> CS(=O)(=O)C(N)CO + Br (hydrogen bromide) | exchange of bromine for amino | -0.082 |
| CS(=O)(=O)C(Br)CO + ClCl (chlorine) -> CS(=O)(=O)C(Cl)(Br)CO + Cl (hydrogen chloride) | chlorination of a saturated carbon | -1.029 |
| CSC(N)C(=O)NCC#N + OO (hydrogen peroxide) -> CS(=O)C(N)C(=O)NCC#N + O (water) | oxidation of the sulfur atom with hydrogen peroxide | -2.493 |
| CSC(N)C(=O)NCC#N + C (methane) -> C#N (hydrogen cyanide) + CCNC(=O)C(N)SC | exchange of groups with methane | 0.170 |
| CSC(N)C(=O)NCC#N + O (water) -> CSC(N)C(=O)O + N#CCN | hydrolysis of the C(=O)-N bond | 0.203 |
| CSC(N)C(=O)NCC#N + ClCl (chlorine) -> CSC(N)(Cl)C(=O)NCC#N + Cl (hydrogen chloride) | chlorination of a saturated carbon | -1.403 |
| NNCOc1cnc[nH]1 + ClCl (chlorine) -> NNCOc1cnc(Cl)[nH]1 + Cl (hydrogen chloride) | chlorination of the aromatic ring | -1.174 |
| NNCOc1cnc[nH]1 + ClCl (chlorine) -> NNC(Cl)Oc1cnc[nH]1 + Cl (hydrogen chloride) | chlorination of a saturated carbon | -1.331 |
| NNCOc1cnc[nH]1 + O[N+](=O)[O-] (nitric acid) -> NNCOc1[nH]cnc1[N+](=O)[O-] + O (water) | nitration of the aromatic ring with nitric acid | -1.194 |
| NNCOc1cnc[nH]1 + O[N+](=O)[O-] (nitric acid) -> NNCOc1cnc([N+](=O)[O-])[nH]1 + O (water) | nitration of the aromatic ring with nitric acid | -1.178 |
| N#CCNS(=O)(=O)CC=O + NO (hydroxylamine) -> N#CCNS(=O)(=O)CC=NO + O (water) | oxime formation | -0.563 |
| N#CCNS(=O)(=O)CC=O + [H][H] (hydrogen) -> N#CCNS(=O)(=O)CCO | hydrogenation of the C=O bond | -0.858 |
| N#CCNS(=O)(=O)CC=O + C#N (hydrogen cyanide) -> N#CCNS(=O)(=O)CC(O)C#N | addition of hydrogen cyanide to the carbonyl group | -0.698 |
| N#CCNS(=O)(=O)CC=O + O (water) -> NC(=O)CNS(=O)(=O)CC=O | addition of water to the C≡N bond | -0.943 |